# Conformers, calculated (isolated molecules, atoms numbered as in the SMILES, hydrogens last, ±0.4 kJ/mol)

## CC(C)(C)[C@]12CC[C@@H](N)[C@H]1O[C@H](C=O)C2

| conformer | shape | energy above the lowest (kJ/mol) |
| --- | --- | --- |
| 1 | C1-C2-C5-C6 -58°; C7-C8-N9-H30 -171°; O11-C12-C13-O14 150° | 0.0 |
| 2 | C1-C2-C5-C6 64°; C7-C8-N9-H30 -56°; O11-C12-C13-O14 -174° | 0.3 |
| 3 | C1-C2-C5-C6 54°; C7-C8-N9-H30 -67°; O11-C12-C13-O14 -164° | 3.6 |
| 4 | C1-C2-C5-C6 176°; C7-C8-N9-H30 156°; O11-C12-C13-O14 -150° | 7.1 |
| 5 | C1-C2-C5-C6 -57°; C7-C8-N9-H30 74°; O11-C12-C13-O14 -9° | 10.2 |

## CC(C)(C)[C@]12CC[C@H](Oc3ccccc3)[C@H]1SCCC[C@@H]2N

| conformer | shape | energy above the lowest (kJ/mol) |
| --- | --- | --- |
| 1 | C1-C2-C5-C6 46°; C7-C8-O9-C10 85°; C8-O9-C10-C11 -8°; C20-C21-N22-H50 50° | 0.0 |
| 2 | C1-C2-C5-C6 46°; C7-C8-O9-C10 -61°; C8-O9-C10-C11 91°; C20-C21-N22-H50 50° | 7.1 |
| 3 | C1-C2-C5-C6 165°; C7-C8-O9-C10 90°; C8-O9-C10-C11 -108°; C20-C21-N22-H50 -67° | 8.4 |
| 4 | C1-C2-C5-C6 67°; C7-C8-O9-C10 78°; C8-O9-C10-C11 175°; C20-C21-N22-H50 156° | 28.1 |

## CC(C)(C)[C@]12CC[C@H](Oc3ccccc3)[C@@H]1SCCC[C@H]2N

| conformer | shape | energy above the lowest (kJ/mol) |
| --- | --- | --- |
| 1 | C1-C2-C5-C6 68°; C7-C8-O9-C10 79°; C8-O9-C10-C11 -1°; C20-C21-N22-H50 -164° | 0.0 |
| 2 | C1-C2-C5-C6 -51°; C7-C8-O9-C10 147°; C8-O9-C10-C11 10°; C20-C21-N22-H50 -164° | 5.9 |
| 3 | C1-C2-C5-C6 164°; C7-C8-O9-C10 73°; C8-O9-C10-C11 178°; C20-C21-N22-H50 -59° | 5.9 |
| 4 | C1-C2-C5-C6 -77°; C7-C8-O9-C10 73°; C8-O9-C10-C11 179°; C20-C21-N22-H50 51° | 8.0 |

## CC(C)(C)[C@]12CC[C@@H](Oc3ccccc3)[C@H]1SCCC[C@H]2N

| conformer | shape | energy above the lowest (kJ/mol) |
| --- | --- | --- |
| 1 | C1-C2-C5-C6 -74°; C7-C8-O9-C10 -78°; C8-O9-C10-C11 -3°; C20-C21-N22-H50 49° | 0.0 |
| 2 | C1-C2-C5-C6 166°; C7-C8-O9-C10 -72°; C8-O9-C10-C11 127°; C20-C21-N22-H50 46° | 5.9 |
| 3 | C1-C2-C5-C6 -74°; C7-C8-O9-C10 -83°; C8-O9-C10-C11 -68°; C20-C21-N22-H50 48° | 6.1 |
| 4 | C1-C2-C5-C6 59°; C7-C8-O9-C10 -170°; C8-O9-C10-C11 5°; C20-C21-N22-H50 -56° | 6.2 |
| 5 | C1-C2-C5-C6 -46°; C7-C8-O9-C10 -162°; C8-O9-C10-C11 176°; C20-C21-N22-H50 -164° | 7.5 |